**Computed conformers (isolated molecules, atoms numbered as in the SMILES, hydrogens last, from a machine-learned potential, ±0.1 kcal/mol)**

COC(=O)CN(C=O)CP(C)C

| conformer | shape | ΔE (kcal/mol) |
| --- | --- | --- |
| 1 | C1-O2-C3-O4 -1°; O2-C3-C5-N6 -175°; C3-C5-N6-C7 92°; C5-N6-C7-O8 5°; C5-N6-C9-P10 -72° | 0.00 |
| 2 | C1-O2-C3-O4 0°; O2-C3-C5-N6 180°; C3-C5-N6-C7 78°; C5-N6-C7-O8 3°; C5-N6-C9-P10 61° | 0.04 |
| 3 | C1-O2-C3-O4 -2°; O2-C3-C5-N6 -152°; C3-C5-N6-C7 -82°; C5-N6-C7-O8 172°; C5-N6-C9-P10 -63° | 0.20 |
| 4 | C1-O2-C3-O4 -3°; O2-C3-C5-N6 -23°; C3-C5-N6-C7 92°; C5-N6-C7-O8 1°; C5-N6-C9-P10 68° | 1.08 |
| 5 | C1-O2-C3-O4 2°; O2-C3-C5-N6 -2°; C3-C5-N6-C7 89°; C5-N6-C7-O8 4°; C5-N6-C9-P10 -73° | 1.38 |

COC(=O)/C=C(/C(=O)O)C1CC1

| conformer | shape | ΔE (kcal/mol) |
| --- | --- | --- |
| 1 | C1-O2-C3-O4 1°; O2-C3-C5-C6 160°; C5-C6-C7-O8 -166°; C6-C7-O9-H17 -178°; C5-C6-C10-C11 -127° | 0.00 |
| 2 | C1-O2-C3-O4 -1°; O2-C3-C5-C6 -159°; C5-C6-C7-O8 -16°; C6-C7-O9-H17 -178°; C5-C6-C10-C11 50° | 0.01 |
| 3 | C1-O2-C3-O4 -3°; O2-C3-C5-C6 -53°; C5-C6-C7-O8 -172°; C6-C7-O9-H17 -179°; C5-C6-C10-C11 -112° | 0.19 |
| 4 | C1-O2-C3-O4 2°; O2-C3-C5-C6 53°; C5-C6-C7-O8 -9°; C6-C7-O9-H17 -179°; C5-C6-C10-C11 111° | 0.38 |

CSCNCC(C)(C)C

| conformer | shape | ΔE (kcal/mol) |
| --- | --- | --- |
| 1 | C1-S2-C3-N4 -62°; S2-C3-N4-C5 -58°; C3-N4-C5-C6 -173°; N4-C5-C6-C7 63° | 0.00 |
| 2 | C1-S2-C3-N4 63°; S2-C3-N4-C5 76°; C3-N4-C5-C6 -170°; N4-C5-C6-C7 -59° | 0.61 |
| 3 | C1-S2-C3-N4 -65°; S2-C3-N4-C5 -176°; C3-N4-C5-C6 -173°; N4-C5-C6-C7 -177° | 0.76 |
| 4 | C1-S2-C3-N4 -65°; S2-C3-N4-C5 -179°; C3-N4-C5-C6 -106°; N4-C5-C6-C7 57° | 1.74 |

CO[C@@H](CO)[C@]12CSCC[C@@H]1C[C@@]1(/C=N\O)C[C@H](CN)C[C@@H]1C2

| conformer | shape | ΔE (kcal/mol) |
| --- | --- | --- |
| 1 | C1-O2-C3-C4 84°; O2-C3-C4-O5 72°; C3-C4-O5-H30 -172°; O2-C3-C6-C7 -167°; C12-C13-C14-N15 63° | 0.00 |
| 2 | C1-O2-C3-C4 55°; O2-C3-C4-O5 49°; C3-C4-O5-H30 44°; O2-C3-C6-C7 -44°; C12-C13-C14-N15 60° | 1.29 |
| 3 | C1-O2-C3-C4 104°; O2-C3-C4-O5 -53°; C3-C4-O5-H30 69°; O2-C3-C6-C7 -47°; C12-C13-C14-N15 61° | 2.85 |
| 4 | C1-O2-C3-C4 87°; O2-C3-C4-O5 -66°; C3-C4-O5-H30 -67°; O2-C3-C6-C7 -47°; C12-C13-C14-N15 59° | 3.77 |
| 5 | C1-O2-C3-C4 88°; O2-C3-C4-O5 -66°; C3-C4-O5-H30 -68°; O2-C3-C6-C7 -48°; C12-C13-C14-N15 60° | 3.93 |